Computed reaction energies (gas phase, 298.15 K, from a machine-learned potential, ±0.03 eV)

reaction	type	reaction enthalpy (eV)	ΔG (eV)
C=Cc1cccnc1N + ClCl (chlorine) → C=Cc1ccc(Cl)nc1N + Cl (hydrogen chloride)	chlorination of the aromatic ring	-1.348	-1.328
OCC=CC1CO1 + ClCl (chlorine) → OCC=CC1(Cl)CO1 + Cl (hydrogen chloride)	chlorination of a saturated carbon	-1.293	-1.264
NC(=O)n1ncnn1 + O[N+](=O)[O-] (nitric acid) → NC(=O)n1nnc([N+](=O)[O-])n1 + O (water)	nitration of the aromatic ring with nitric acid	-0.728	-0.673